One bond to hydrogen stretched or pressed, calculated positions (Å) and forces (eV/Å, ±0.009). Atoms in the order of the SMILES, hydrogens last

molecule,bond,relaxed length (Å),length (Å),"force on H, away from its neighbour (eV/Å)",energy above the relaxed shape (eV)
ClC[C@@H]1COOO1,C4–H12,1.086,1.194,-2.708,0.163

**ClC[C@@H]1COOO1**

12
positions, forces
Cl 0.008 -0.620 -2.461 0.000 -0.004 -0.005
C 0.530 -1.018 -0.802 0.015 0.046 0.001
C -0.427 -0.389 0.187 -0.064 -0.015 0.022
C -0.406 1.155 0.148 -2.180 1.001 -0.486
O -0.092 1.522 1.481 -0.101 0.060 -0.068
O 0.785 0.457 1.857 0.031 -0.023 -0.015
O -0.021 -0.696 1.516 -0.020 -0.006 -0.011
H 1.534 -0.628 -0.662 -0.006 -0.007 -0.004
H 0.532 -2.098 -0.709 -0.003 -0.017 0.002
H -1.430 -0.795 0.073 0.007 -0.001 -0.002
H 0.357 1.510 -0.546 -0.090 0.053 -0.011
H -1.466 1.643 -0.106 2.412 -1.088 0.576